Deprotonation enthalpies, calculated (isolated molecules, 298.15 K, ±0.02 eV)

CC(C)C(NC(=O)c1ccccc1)C(C)(C)C:

ion formed: atom, deprotonation enthalpy (eV)
CC(C)C([N-]C(=O)c1ccccc1)C(C)(C)C: N, 15.155

C=C(O)Cc1ccc([N+](=O)[O-])cc1:

C=C([O-])Cc1ccc([N+](=O)[O-])cc1: O, 14.862

CC(=O)C(Br)CCBr:

CC(=O)[C-](Br)CCBr: C, 15.146
[CH2-]C(=O)C(Br)CCBr: C, 15.277

NCCOC(=O)Cc1ccccc1:

NCCOC(=O)[CH-]c1ccccc1: C, 15.168
[NH-]CCOC(=O)Cc1ccccc1: N, 16.939

NCC1CCN(CO)C1:

NCC1CCN(C[O-])C1: O, 16.005
[NH-]CC1CCN(CO)C1: N, 16.938